# Calculated geometry and vibrations (isolated molecules, Å, at the energy minimum)

## C[Si](C)(C)[C@@H]1[C@@H](CN)CC[C@H]1S(C)(=O)=O, C10H23NO2SSi

Vibrational wavenumbers, cm⁻¹: 33, 38, 45, 76, 101, 118, 135, 150, 161, 174, 186, 188, 194, 200, 214, 218, 230, 241, 254, 282, 295, 334, 386, 424, 444, 505, 518, 560, 613, 648, 677, 698, 701, 707, 741, 766, 777, 815, 842, 858, 861, 868, 881, 899, 943, 957, 966, 973, 987, 1036, 1071, 1077, 1089, 1116, 1150, 1172, 1185, 1218, 1232, 1254, 1281, 1288, 1292, 1300, 1310, 1322, 1342, 1350, 1353, 1360, 1364, 1385, 1432, 1453, 1457, 1460, 1462, 1464, 1469, 1472, 1475, 1488, 1503, 1518, 1662, 2976, 3010, 3020, 3024, 3025, 3028, 3040, 3050, 3051, 3064, 3078, 3100, 3102, 3107, 3108, 3109, 3110, 3111, 3117, 3168, 3179, 3503, 3587
Zero-point energy: 858 kJ/mol
Entropy at 298.15 K (vibrations below 60 cm^-1 counted as 60): 594.5 J/(mol K)
Rotational constants (GHz): 0.559, 0.414, 0.301

38
C[Si](C)(C)[C@@H]1[C@@H](CN)CC[C@H]1S(C)(=O)=O C10H23NO2SSi
C -2.59 -1.55 -0.90
Si -1.76 0.11 -0.82
C -1.23 0.65 -2.53
C -2.93 1.39 -0.11
C -0.23 -0.01 0.28
C 0.49 1.34 0.52
C 0.08 1.97 1.84
N 0.72 3.28 2.00
C 1.98 1.01 0.46
C 2.07 -0.09 -0.59
C 0.84 -0.96 -0.34
S 1.15 -2.30 0.80
C 2.20 -3.40 -0.10
O -0.10 -2.98 1.02
O 1.89 -1.80 1.92
H -2.87 -1.90 0.09
H -3.50 -1.50 -1.52
H -1.94 -2.31 -1.33
H -2.09 0.71 -3.20
H -0.75 1.63 -2.51
H -0.52 -0.05 -2.97
H -2.47 2.38 -0.07
H -3.83 1.46 -0.72
H -3.24 1.12 0.90
H -0.56 -0.42 1.24
H 0.25 2.05 -0.28
H -1.00 2.13 1.85
H 0.31 1.27 2.65
H 1.71 3.16 2.15
H 0.36 3.75 2.81
H 2.31 0.62 1.42
H 2.59 1.88 0.21
H 1.99 0.34 -1.59
H 3.01 -0.64 -0.55
H 0.50 -1.46 -1.25
H 1.68 -3.74 -1.00
H 2.37 -4.24 0.57
H 3.14 -2.91 -0.34

## C[Si](C)(C)[C@@H]1[C@H](CN)CC[C@H]1S(C)(=O)=O, C10H23NO2SSi

Vibrational wavenumbers, cm⁻¹: 34, 44, 57, 98, 123, 132, 148, 149, 167, 189, 194, 200, 203, 208, 213, 230, 239, 252, 279, 293, 298, 333, 381, 416, 473, 497, 522, 566, 610, 630, 680, 682, 697, 704, 741, 768, 788, 808, 834, 860, 861, 878, 884, 888, 924, 935, 968, 974, 993, 1025, 1053, 1076, 1112, 1136, 1160, 1174, 1175, 1212, 1236, 1271, 1290, 1294, 1298, 1300, 1307, 1317, 1347, 1354, 1358, 1365, 1372, 1398, 1412, 1455, 1460, 1462, 1463, 1464, 1471, 1473, 1480, 1492, 1502, 1509, 1666, 3000, 3022, 3023, 3024, 3028, 3032, 3049, 3054, 3060, 3062, 3073, 3098, 3099, 3101, 3108, 3112, 3113, 3118, 3123, 3167, 3173, 3504, 3588
Zero-point energy: 860 kJ/mol
Entropy at 298.15 K (vibrations below 60 cm^-1 counted as 60): 584.5 J/(mol K)
Rotational constants (GHz): 0.649, 0.375, 0.320

38
C[Si](C)(C)[C@@H]1[C@H](CN)CC[C@H]1S(C)(=O)=O C10H23NO2SSi
C -0.35 -0.77 2.61
Si 0.76 -1.06 1.13
C 2.55 -0.93 1.67
C 0.49 -2.79 0.49
C 0.35 0.12 -0.30
C 0.31 1.65 -0.07
C 1.37 2.23 0.86
N 2.75 2.14 0.39
C -1.12 1.90 0.39
C -1.95 1.05 -0.56
C -1.08 -0.19 -0.84
S -0.96 -0.57 -2.58
C -2.62 -0.91 -3.06
O -0.20 -1.78 -2.72
O -0.53 0.62 -3.27
H -0.17 0.19 3.09
H -0.18 -1.56 3.35
H -1.41 -0.81 2.33
H 2.81 0.03 2.12
H 2.75 -1.71 2.41
H 3.23 -1.11 0.83
H -0.55 -3.02 0.29
H 1.04 -2.95 -0.44
H 0.85 -3.51 1.23
H 1.09 -0.12 -1.07
H 0.43 2.13 -1.05
H 1.31 1.75 1.84
H 1.15 3.29 1.02
H 2.85 2.64 -0.49
H 3.00 1.18 0.20
H -1.24 1.56 1.42
H -1.39 2.96 0.35
H -2.10 1.60 -1.49
H -2.93 0.78 -0.17
H -1.50 -1.10 -0.40
H -2.98 -1.77 -2.50
H -3.24 -0.03 -2.88
H -2.58 -1.14 -4.12

## C[Si](C)(C)[C@@H]1[C@@H](Cc2ccccn2)CCC[C@@H](N)[C@@H]1S(N)(=O)=O, C16H29N3O2SSi

Vibrational wavenumbers, cm⁻¹: 28, 32, 42, 52, 76, 92, 116, 130, 133, 148, 163, 171, 186, 196, 202, 218, 232, 236, 240, 245, 255, 266, 286, 303, 327, 359, 373, 384, 392, 408, 412, 428, 454, 477, 487, 496, 517, 543, 590, 602, 609, 629, 656, 678, 690, 695, 704, 735, 755, 762, 777, 783, 796, 817, 851, 863, 865, 876, 879, 886, 897, 905, 915, 937, 952, 982, 999, 1011, 1012, 1031, 1050, 1068, 1070, 1080, 1104, 1120, 1130, 1138, 1146, 1159, 1163, 1178, 1193, 1236, 1239, 1255, 1257, 1275, 1280, 1292, 1294, 1295, 1302, 1306, 1318, 1329, 1349, 1366, 1374, 1388, 1395, 1401, 1404, 1409, 1415, 1456, 1463, 1468, 1469, 1473, 1480, 1481, 1489, 1492, 1496, 1501, 1510, 1593, 1619, 1640, 1650, 3007, 3012, 3012, 3019, 3019, 3023, 3027, 3028, 3030, 3041, 3043, 3058, 3062, 3072, 3092, 3096, 3100, 3106, 3118, 3129, 3152, 3169, 3184, 3198, 3212, 3434, 3494, 3582, 3609
Zero-point energy: 1169 kJ/mol
Entropy at 298.15 K (vibrations below 60 cm^-1 counted as 60): 683.9 J/(mol K)
Rotational constants (GHz): 0.394, 0.140, 0.126

52
C[Si](C)(C)[C@@H]1[C@@H](Cc2ccccn2)CCC[C@@H](N)[C@@H]1S(N)(=O)=O C16H29N3O2SSi
C 3.11 0.14 0.87
Si 1.59 1.22 1.07
C 0.90 0.84 2.77
C 2.08 3.02 1.11
C 0.26 0.90 -0.29
C -0.74 -0.21 0.16
C -1.83 0.44 1.03
C -2.65 -0.56 1.80
C -4.04 -0.61 1.69
C -4.75 -1.55 2.43
C -4.05 -2.41 3.26
C -2.66 -2.29 3.31
N -1.97 -1.39 2.60
C -1.42 -1.02 -0.95
C -0.57 -2.12 -1.57
C 0.51 -1.68 -2.54
C 1.49 -0.65 -1.99
N 2.58 -0.52 -2.97
C 0.74 0.69 -1.74
S 1.63 2.15 -2.31
N 1.69 2.04 -3.94
O 2.98 2.07 -1.83
O 0.82 3.29 -2.01
H 3.81 0.39 1.67
H 3.61 0.30 -0.08
H 2.87 -0.92 0.98
H 0.39 -0.12 2.85
H 0.21 1.61 3.12
H 1.75 0.83 3.46
H 2.65 3.21 2.02
H 2.68 3.32 0.26
H 1.19 3.66 1.13
H -0.32 1.83 -0.33
H -0.22 -0.94 0.80
H -2.49 1.03 0.38
H -1.38 1.13 1.73
H -4.55 0.08 1.03
H -5.82 -1.60 2.35
H -4.55 -3.15 3.85
H -2.08 -2.94 3.94
H -1.82 -0.35 -1.73
H -2.30 -1.50 -0.51
H -0.11 -2.69 -0.75
H -1.22 -2.83 -2.09
H 1.08 -2.56 -2.85
H 0.05 -1.27 -3.45
H 1.86 -1.00 -1.03
H 3.35 -0.01 -2.56
H 2.92 -1.44 -3.20
H -0.13 0.72 -2.40
H 0.80 2.27 -4.36
H 2.05 1.12 -4.21

## C[Si](C)(C)[C@@H]1[C@@H](Cc2ccccn2)CCC[C@@H](N)[C@H]1S(N)(=O)=O, C16H29N3O2SSi

Vibrational wavenumbers, cm⁻¹: 23, 33, 48, 53, 60, 74, 90, 99, 125, 161, 166, 174, 178, 182, 193, 195, 199, 208, 214, 224, 236, 247, 275, 281, 293, 322, 344, 350, 367, 396, 410, 420, 448, 455, 477, 504, 512, 538, 596, 608, 624, 635, 658, 681, 693, 695, 702, 730, 756, 760, 769, 779, 785, 808, 848, 851, 864, 867, 872, 876, 896, 905, 916, 937, 953, 978, 982, 1011, 1011, 1043, 1060, 1062, 1070, 1093, 1106, 1114, 1127, 1134, 1148, 1165, 1172, 1184, 1210, 1229, 1243, 1255, 1270, 1272, 1284, 1287, 1291, 1299, 1311, 1330, 1330, 1333, 1364, 1367, 1375, 1389, 1392, 1407, 1409, 1419, 1422, 1458, 1461, 1462, 1470, 1472, 1473, 1478, 1490, 1490, 1500, 1507, 1510, 1606, 1618, 1641, 1653, 2998, 3000, 3020, 3020, 3022, 3025, 3032, 3034, 3037, 3039, 3046, 3073, 3077, 3094, 3100, 3101, 3102, 3104, 3105, 3107, 3117, 3168, 3186, 3199, 3212, 3469, 3480, 3577, 3603
Zero-point energy: 1166 kJ/mol
Entropy at 298.15 K (vibrations below 60 cm^-1 counted as 60): 702.9 J/(mol K)
Rotational constants (GHz): 0.312, 0.164, 0.136

52
C[Si](C)(C)[C@@H]1[C@@H](Cc2ccccn2)CCC[C@@H](N)[C@H]1S(N)(=O)=O C16H29N3O2SSi
C 1.53 -3.00 0.19
Si -0.24 -2.41 0.10
C -0.96 -2.46 1.83
C -1.24 -3.55 -1.00
C -0.17 -0.68 -0.68
C 0.64 0.28 0.24
C 1.96 0.67 -0.44
C 2.92 1.32 0.51
C 3.34 2.64 0.34
C 4.22 3.20 1.26
C 4.64 2.42 2.33
C 4.17 1.12 2.42
N 3.33 0.57 1.54
C -0.10 1.52 0.72
C -1.38 1.21 1.50
C -2.63 1.15 0.62
C -2.72 0.02 -0.40
N -3.91 0.18 -1.25
C -1.50 -0.25 -1.31
S -1.32 1.03 -2.59
N -2.32 0.56 -3.81
O 0.00 0.96 -3.12
O -1.84 2.27 -2.10
H 1.58 -3.99 0.65
H 1.97 -3.08 -0.81
H 2.14 -2.32 0.77
H -0.92 -3.49 2.19
H -1.99 -2.12 1.88
H -0.37 -1.85 2.52
H -1.17 -4.57 -0.65
H -2.30 -3.28 -1.02
H -0.87 -3.53 -2.03
H 0.46 -0.88 -1.55
H 0.92 -0.26 1.14
H 2.43 -0.24 -0.82
H 1.76 1.31 -1.30
H 2.99 3.21 -0.51
H 4.56 4.21 1.14
H 5.32 2.81 3.07
H 4.48 0.48 3.24
H 0.58 2.07 1.38
H -0.33 2.19 -0.11
H -1.26 0.29 2.07
H -1.55 2.00 2.24
H -3.51 1.06 1.26
H -2.71 2.10 0.09
H -2.85 -0.92 0.15
H -4.73 -0.17 -0.77
H -4.07 1.17 -1.39
H -1.82 -1.10 -1.92
H -3.23 0.31 -3.43
H -1.91 -0.19 -4.34

## C[Si](C)(C)[C@@H]1[C@H](Cc2ccccn2)CCC[C@@H](N)[C@@H]1S(N)(=O)=O, C16H29N3O2SSi

Vibrational wavenumbers, cm⁻¹: 27, 30, 45, 58, 66, 84, 102, 104, 128, 145, 146, 155, 162, 174, 183, 191, 212, 218, 228, 231, 247, 273, 275, 294, 301, 334, 366, 371, 380, 401, 410, 420, 462, 465, 478, 496, 506, 549, 562, 613, 627, 635, 646, 688, 695, 703, 725, 745, 760, 761, 770, 783, 784, 806, 851, 860, 865, 870, 877, 880, 893, 899, 903, 919, 937, 972, 983, 1010, 1011, 1030, 1050, 1065, 1070, 1092, 1112, 1128, 1134, 1143, 1156, 1163, 1174, 1177, 1193, 1210, 1220, 1253, 1261, 1267, 1276, 1278, 1287, 1294, 1296, 1312, 1328, 1335, 1362, 1367, 1380, 1386, 1392, 1407, 1412, 1422, 1433, 1458, 1463, 1466, 1469, 1472, 1478, 1482, 1487, 1488, 1495, 1501, 1510, 1610, 1619, 1640, 1653, 2968, 3009, 3013, 3017, 3019, 3021, 3024, 3025, 3029, 3050, 3055, 3059, 3066, 3085, 3093, 3095, 3099, 3103, 3111, 3133, 3149, 3168, 3184, 3197, 3212, 3445, 3472, 3563, 3596
Zero-point energy: 1166 kJ/mol
Entropy at 298.15 K (vibrations below 60 cm^-1 counted as 60): 698.7 J/(mol K)
Rotational constants (GHz): 0.302, 0.175, 0.151

52
C[Si](C)(C)[C@@H]1[C@H](Cc2ccccn2)CCC[C@@H](N)[C@@H]1S(N)(=O)=O C16H29N3O2SSi
C 2.44 -2.22 1.57
Si 1.33 -0.79 2.06
C 0.65 -1.19 3.76
C 2.40 0.74 2.05
C -0.04 -0.83 0.73
C 0.52 -0.31 -0.61
C 0.29 1.18 -0.84
C 1.11 1.70 -1.99
C 0.51 2.34 -3.08
C 1.31 2.80 -4.12
C 2.68 2.59 -4.05
C 3.18 1.95 -2.93
N 2.43 1.51 -1.92
C 0.10 -1.18 -1.80
C -1.39 -1.23 -2.12
C -2.30 -1.70 -0.99
C -2.59 -0.64 0.07
N -3.85 -0.86 0.80
C -1.48 -0.46 1.13
S -1.71 1.18 1.89
N -2.91 0.99 2.99
O -0.53 1.51 2.64
O -2.21 2.08 0.90
H 3.31 -2.28 2.22
H 1.91 -3.18 1.64
H 2.80 -2.12 0.54
H 1.46 -1.47 4.43
H -0.04 -2.04 3.72
H 0.13 -0.34 4.19
H 1.85 1.62 2.39
H 3.25 0.59 2.72
H 2.79 0.94 1.05
H -0.11 -1.92 0.61
H 1.61 -0.42 -0.56
H -0.76 1.41 -1.01
H 0.58 1.73 0.06
H -0.56 2.48 -3.09
H 0.86 3.29 -4.97
H 3.34 2.92 -4.83
H 4.25 1.77 -2.83
H 0.44 -2.20 -1.60
H 0.63 -0.85 -2.69
H -1.53 -1.89 -2.97
H -1.74 -0.24 -2.44
H -1.91 -2.62 -0.53
H -3.27 -1.97 -1.42
H -2.70 0.31 -0.45
H -4.63 -0.75 0.17
H -3.88 -1.81 1.14
H -1.72 -1.13 1.97
H -2.58 0.49 3.81
H -3.69 0.51 2.55

## C[Si](C)(C)[C@@H]1[C@H](Cc2ccccn2)CCC[C@@H](N)[C@H]1S(N)(=O)=O, C16H29N3O2SSi

Vibrational wavenumbers, cm⁻¹: 8, 36, 40, 46, 62, 84, 105, 119, 133, 136, 154, 172, 185, 200, 210, 212, 219, 223, 233, 246, 252, 263, 289, 298, 311, 319, 338, 363, 374, 378, 411, 434, 462, 482, 494, 504, 515, 570, 582, 614, 629, 641, 676, 680, 693, 700, 713, 743, 760, 762, 770, 783, 788, 809, 843, 848, 859, 862, 872, 882, 895, 905, 911, 931, 943, 983, 991, 1010, 1012, 1026, 1042, 1063, 1070, 1078, 1100, 1112, 1117, 1135, 1152, 1162, 1169, 1175, 1212, 1227, 1249, 1254, 1271, 1274, 1285, 1287, 1291, 1301, 1305, 1317, 1334, 1337, 1352, 1364, 1387, 1393, 1398, 1405, 1412, 1414, 1422, 1454, 1458, 1462, 1470, 1472, 1474, 1477, 1488, 1490, 1492, 1500, 1508, 1596, 1619, 1641, 1651, 2982, 3012, 3016, 3023, 3025, 3026, 3028, 3033, 3038, 3041, 3049, 3060, 3074, 3097, 3099, 3106, 3110, 3113, 3115, 3116, 3116, 3172, 3185, 3199, 3214, 3472, 3492, 3578, 3598
Zero-point energy: 1168 kJ/mol
Entropy at 298.15 K (vibrations below 60 cm^-1 counted as 60): 691.7 J/(mol K)
Rotational constants (GHz): 0.287, 0.179, 0.150

52
C[Si](C)(C)[C@@H]1[C@H](Cc2ccccn2)CCC[C@@H](N)[C@H]1S(N)(=O)=O C16H29N3O2SSi
C -1.99 2.29 1.72
Si -2.25 0.46 1.38
C -2.70 -0.39 2.99
C -3.72 0.29 0.23
C -0.63 -0.36 0.80
C 0.30 0.38 -0.17
C 1.07 1.52 0.53
C 2.41 1.73 -0.10
C 2.73 2.88 -0.82
C 3.99 2.99 -1.40
C 4.89 1.94 -1.24
C 4.48 0.83 -0.51
N 3.28 0.71 0.05
C -0.39 0.90 -1.43
C -0.68 -0.17 -2.47
C -1.50 -1.36 -1.98
C -0.83 -2.33 -1.01
N 0.53 -2.67 -1.49
C -0.84 -1.85 0.47
S 0.31 -2.85 1.45
N 1.82 -2.32 1.13
O 0.21 -4.19 0.95
O 0.06 -2.56 2.82
H -1.17 2.45 2.42
H -2.90 2.69 2.18
H -1.79 2.86 0.82
H -2.85 -1.46 2.86
H -3.61 0.04 3.40
H -1.90 -0.27 3.73
H -4.58 0.75 0.72
H -3.58 0.79 -0.73
H -3.98 -0.75 0.04
H -0.11 -0.36 1.77
H 1.07 -0.33 -0.50
H 0.49 2.45 0.51
H 1.23 1.26 1.58
H 2.00 3.67 -0.91
H 4.26 3.87 -1.96
H 5.88 1.98 -1.68
H 5.16 0.00 -0.36
H 0.25 1.65 -1.90
H -1.31 1.42 -1.15
H 0.27 -0.52 -2.87
H -1.22 0.28 -3.30
H -2.44 -1.02 -1.54
H -1.78 -1.96 -2.86
H -1.44 -3.24 -1.00
H 0.72 -3.63 -1.24
H 0.55 -2.61 -2.50
H -1.79 -2.20 0.88
H 2.03 -1.43 1.55
H 1.99 -2.30 0.13